Calculated bond dissociation enthalpy by substituent (isolated molecules, 298.15 K, machine-learned potential, ±0.5 kcal/mol):

| substituent | molecule | product | bond dissociation enthalpy (kcal/mol) |
| --- | --- | --- | --- |
| 2-oxopropyl | CC(=O)CCCC(C)Cl | CC(=O)C[CH]CC(C)Cl + [H] | 99.5 |
| isopropyl | CC(C)CCC(C)Cl | CC(C)[CH]CC(C)Cl + [H] | 99.2 |
| ethynyl | C#CCCC(C)Cl | C#C[CH]CC(C)Cl + [H] | 90.0 |
| benzyl | CC(Cl)CCCc1ccccc1 | CC(Cl)C[CH]Cc1ccccc1 + [H] | 99.1 |
| methylthio | CSCCC(C)Cl | CS[CH]CC(C)Cl + [H] | 92.8 |
| H | CCC(C)Cl | [CH2]CC(C)Cl + [H] | 101.8 |
| 4-chlorophenyl | CC(Cl)CCc1ccc(Cl)cc1 | CC(Cl)C[CH]c1ccc(Cl)cc1 + [H] | 88.9 |
| aminomethyl | CC(Cl)CCCN | CC(Cl)C[CH]CN + [H] | 99.2 |

| substituent | molecule | product | bond dissociation enthalpy (kcal/mol) |
| --- | --- | --- | --- |
| methylthio | CSC(CN)CS | CS[CH]CS + [CH2]N | 74.6 |
| chloro | NCC(Cl)CS | [CH2]N + SC[CH]Cl | 81.9 |
| 2-thienyl | NCC(CS)c1cccs1 | [CH2]N + SC[CH]c1cccs1 | 67.8 |
| 4-chlorophenyl | NCC(CS)c1ccc(Cl)cc1 | [CH2]N + SC[CH]c1ccc(Cl)cc1 | 69.5 |
| H | NCCCS | [CH2]N + [CH2]CS | 81.8 |
| cyano | N#CC(CN)CS | N#C[CH]CS + [CH2]N | 74.6 |
| 2-hydroxyethyl | NCC(CS)CCO | [CH2]N + OCC[CH]CS | 82.5 |
| methyl | CC(CN)CS | C[CH]CS + [CH2]N | 80.5 |

| substituent | molecule | product | bond dissociation enthalpy (kcal/mol) |
| --- | --- | --- | --- |
| phenyl | CC(C)(C)c1cncc(-c2ccccc2)c1 | CC(C)(C)c1cn[c]c(-c2ccccc2)c1 + [H] | 106.6 |
| trifluoromethyl | CC(C)(C)c1cncc(C(F)(F)F)c1 | CC(C)(C)c1cn[c]c(C(F)(F)F)c1 + [H] | 107.9 |
| tert-butyl | CC(C)(C)c1cncc(C(C)(C)C)c1 | CC(C)(C)c1[c]ncc(C(C)(C)C)c1 + [H] | 105.3 |
| acetoxy | CC(=O)Oc1cncc(C(C)(C)C)c1 | CC(=O)Oc1[c]ncc(C(C)(C)C)c1 + [H] | 108.4 |
| isopropyl | CC(C)c1cncc(C(C)(C)C)c1 | CC(C)c1[c]ncc(C(C)(C)C)c1 + [H] | 106.3 |
| hydroxymethyl | CC(C)(C)c1cncc(CO)c1 | CC(C)(C)c1cn[c]c(CO)c1 + [H] | 106.9 |
| amino | CC(C)(C)c1cncc(N)c1 | CC(C)(C)c1cn[c]c(N)c1 + [H] | 106.3 |
| hydroxy | CC(C)(C)c1cncc(O)c1 | CC(C)(C)c1cn[c]c(O)c1 + [H] | 106.0 |